**Calculated bonds broken and formed (isolated molecules, 298.15 K, bond dissociation enthalpies in kcal/mol, machine-learned potential, ±0.5 kcal/mol)**

COC(=N)CC(=O)OC + ClCl -> COC(=O)Cl + COC(=N)CCl: ΔH -18.6 kcal/mol
  broken: C-C in COC(=N)CC(=O)OC 86.6, Cl-Cl in ClCl 57.8
  formed: C-Cl in COC(=O)Cl 86.0, C-Cl in COC(=N)CCl 77.0